## Bond lengths and angles (computed, isolated molecules, atoms numbered as in the SMILES, hydrogens last)

### COc1ccc([C@H]2C(=O)OC[C@H]2C#N)cc1

bond: length (Å)
C1-O2: 1.416
O2-C3: 1.356
C3:C4: 1.392
C4:C5: 1.392
C5:C6: 1.389
C6-C7: 1.510
C7-C8: 1.523
C8=O9: 1.191
C8-O10: 1.363
O10-C11: 1.430
C11-C12: 1.531
C12-C13: 1.457
C13#N14: 1.156
C6:C15: 1.398
C15:C16: 1.383
C16:C3: 1.396
C12-C7: 1.544
C1-H17: 1.091
C1-H18: 1.084
C1-H19: 1.091
C4-H20: 1.078
C5-H21: 1.082
C7-H22: 1.087
C11-H23: 1.090
C11-H24: 1.085
C12-H25: 1.091
C15-H26: 1.083
C16-H27: 1.080

angle: value (degrees)
C1-O2-C3: 117.0
O2-C3-C4: 124.5
O2-C3-C16: 115.8
C4-C3-C16: 119.7
C3-C4-C5: 119.4
C4-C5-C6: 121.5
C5-C6-C7: 119.3
C5-C6-C15: 118.4
C7-C6-C15: 122.3
C6-C7-C8: 111.2
C6-C7-C12: 113.9
C8-C7-C12: 100.6
C7-C8-O9: 128.1
C7-C8-O10: 109.5

### COc1ccc([C@H]2C(=O)OC[C@@H]2C#N)cc1

bond: length (Å)
C1-O2: 1.415
O2-C3: 1.356
C3:C4: 1.391
C4:C5: 1.394
C5:C6: 1.388
C6-C7: 1.499
C7-C8: 1.526
C8=O9: 1.192
C8-O10: 1.361
O10-C11: 1.429
C11-C12: 1.530
C12-C13: 1.457
C13#N14: 1.156
C6:C15: 1.398
C15:C16: 1.382
C16:C3: 1.397
C12-C7: 1.538
C1-H17: 1.084
C1-H18: 1.091
C1-H19: 1.091
C4-H20: 1.078
C5-H21: 1.083
C7-H22: 1.094
C11-H23: 1.090
C11-H24: 1.085
C12-H25: 1.091
C15-H26: 1.082
C16-H27: 1.080

angle: value (degrees)
C1-O2-C3: 116.9
O2-C3-C4: 124.5
O2-C3-C16: 115.7
C4-C3-C16: 119.8
C3-C4-C5: 119.3
C4-C5-C6: 121.4
C5-C6-C7: 119.9
C5-C6-C15: 118.6
C7-C6-C15: 121.5
C6-C7-C8: 115.6
C6-C7-C12: 115.2
C8-C7-C12: 101.3
C7-C8-O9: 128.2
C7-C8-O10: 109.5

### O=[N+]([O-])c1ccc(CC(O)O)cc1

bond: length (Å)
O1=N2: 1.222
N2-O3: 1.222
N2-C4: 1.468
C4:C5: 1.384
C5:C6: 1.390
C6:C7: 1.396
C7-C8: 1.502
C8-C9: 1.526
C9-O10: 1.406
C9-O11: 1.399
C7:C12: 1.397
C12:C13: 1.387
C13:C4: 1.387
C5-H14: 1.078
C6-H15: 1.082
C8-H16: 1.089
C8-H17: 1.089
C9-H18: 1.091
O10-H19: 0.960
O11-H20: 0.963
C12-H21: 1.080
C13-H22: 1.078

angle: value (degrees)
O1-N2-O3: 124.8
O1-N2-C4: 117.6
O3-N2-C4: 117.6
N2-C4-C5: 118.8
N2-C4-C13: 118.9
C5-C4-C13: 122.3
C4-C5-C6: 118.3
C5-C6-C7: 121.1
C6-C7-C8: 120.2
C6-C7-C12: 118.9
C8-C7-C12: 120.8
C7-C8-C9: 112.3
C8-C9-O10: 107.0
C8-C9-O11: 113.1

### Cl[P@H]CBr

bond: length (Å)
Cl1-P2: 2.067
P2-C3: 1.838
C3-Br4: 1.942
P2-H5: 1.411
C3-H6: 1.085
C3-H7: 1.084

angle: value (degrees)
Cl1-P2-C3: 98.2
P2-C3-Br4: 105.0